**Computed proton affinities (isolated molecules, 298.15 K, ±0.7 kcal/mol)**

O=C(Nc1ccccn1)NC(Cc1cnc[nH]1)Cc1nc(O)cs1

ion formed	atom	proton affinity (kcal/mol)
O=C(Nc1ccccn1)NC(Cc1c[nH+]c[nH]1)Cc1nc(O)cs1	N	243.8
O=C(Nc1cccc[nH+]1)NC(Cc1cnc[nH]1)Cc1nc(O)cs1	N	234.2
O=C(Nc1ccccn1)NC(Cc1cnc[nH]1)Cc1[nH+]c(O)cs1	N	228.1
Oc1csc(CC(Cc2cnc[nH]2)NC(=[OH+])Nc2ccccn2)n1	O	226.9

O=CCCc1ccc(C(F)(F)F)cc1

ion formed	atom	proton affinity (kcal/mol)
[OH+]=CCCc1ccc(C(F)(F)F)cc1	O	191.4